# Computed conformers (isolated molecules, atoms numbered as in the SMILES, hydrogens last, from a machine-learned potential, ±0.4 kJ/mol)

## ClC[C@H]1CCC=C[C@H]1[C@H]1CO1

{"conformer": "1", "shape": "Cl1-C2-C3-C4 177°; C7-C8-C9-C10 -8°", "delta_e_kj_per_mol": 0.0}
{"conformer": "2", "shape": "Cl1-C2-C3-C4 173°; C7-C8-C9-C10 -136°", "delta_e_kj_per_mol": 1.1}
{"conformer": "3", "shape": "Cl1-C2-C3-C4 57°; C7-C8-C9-C10 -150°", "delta_e_kj_per_mol": 4.7}
{"conformer": "4", "shape": "Cl1-C2-C3-C4 69°; C7-C8-C9-C10 -9°", "delta_e_kj_per_mol": 5.5}
{"conformer": "5", "shape": "Cl1-C2-C3-C4 -50°; C7-C8-C9-C10 -138°", "delta_e_kj_per_mol": 7.8}

## ClC[C@H]1CCC=C[C@H]1[C@@H]1CO1

{"conformer": "1", "shape": "Cl1-C2-C3-C4 66°; C7-C8-C9-C10 -86°", "delta_e_kj_per_mol": 0.0}
{"conformer": "2", "shape": "Cl1-C2-C3-C4 168°; C7-C8-C9-C10 -88°", "delta_e_kj_per_mol": 4.1}
{"conformer": "3", "shape": "Cl1-C2-C3-C4 56°; C7-C8-C9-C10 -101°", "delta_e_kj_per_mol": 5.2}
{"conformer": "4", "shape": "Cl1-C2-C3-C4 179°; C7-C8-C9-C10 34°", "delta_e_kj_per_mol": 5.3}
{"conformer": "5", "shape": "Cl1-C2-C3-C4 155°; C7-C8-C9-C10 27°", "delta_e_kj_per_mol": 9.5}

## N[C@H]1CC[C@H]2[C@@H](Cc3ncno3)[C@H]2C1

{"conformer": "1", "shape": "H15-N1-C2-C3 -178°; C5-C6-C7-C8 155°; C6-C7-C8-N9 87°", "delta_e_kj_per_mol": 0.0}
{"conformer": "2", "shape": "H15-N1-C2-C3 63°; C5-C6-C7-C8 164°; C6-C7-C8-N9 94°", "delta_e_kj_per_mol": 1.8}
{"conformer": "3", "shape": "H15-N1-C2-C3 55°; C5-C6-C7-C8 152°; C6-C7-C8-N9 -119°", "delta_e_kj_per_mol": 1.8}
{"conformer": "4", "shape": "H15-N1-C2-C3 180°; C5-C6-C7-C8 155°; C6-C7-C8-N9 41°", "delta_e_kj_per_mol": 2.3}
{"conformer": "5", "shape": "H15-N1-C2-C3 -62°; C5-C6-C7-C8 150°; C6-C7-C8-N9 52°", "delta_e_kj_per_mol": 2.9}

## O=C=C/C=C\c1ccco1

{"conformer": "1", "shape": "C2-C3-C4-C5 180°; C4-C5-C6-C7 -180°", "delta_e_kj_per_mol": 0.0}
{"conformer": "2", "shape": "C2-C3-C4-C5 174°; C4-C5-C6-C7 -22°", "delta_e_kj_per_mol": 6.0}
{"conformer": "3", "shape": "C2-C3-C4-C5 0°; C4-C5-C6-C7 180°", "delta_e_kj_per_mol": 6.6}
{"conformer": "4", "shape": "C2-C3-C4-C5 29°; C4-C5-C6-C7 22°", "delta_e_kj_per_mol": 14.0}

## CC(C)(C)c1cc(/N=N/c2ncnc3c2CCCCC3)ccn1

{"conformer": "1", "shape": "C1-C2-C5-C6 1°; C6-C7-N8-N9 167°; N8-N9-C10-N11 -43°", "delta_e_kj_per_mol": 0.0}
{"conformer": "2", "shape": "C1-C2-C5-C6 -119°; C6-C7-N8-N9 -162°; N8-N9-C10-N11 46°", "delta_e_kj_per_mol": 0.2}
{"conformer": "3", "shape": "C1-C2-C5-C6 -1°; C6-C7-N8-N9 162°; N8-N9-C10-N11 -127°", "delta_e_kj_per_mol": 1.5}
{"conformer": "4", "shape": "C1-C2-C5-C6 179°; C6-C7-N8-N9 -8°; N8-N9-C10-N11 -42°", "delta_e_kj_per_mol": 3.6}

## NCCC(=O)CCC(=O)O

{"conformer": "1", "shape": "H11-N1-C2-C3 -166°; N1-C2-C3-C4 -64°; C2-C3-C4-O5 -79°; C3-C4-C6-C7 -166°; C4-C6-C7-C8 65°; hydrogen bond N1-H···O9 2.19 Å", "delta_e_kj_per_mol": 0.0}
{"conformer": "2", "shape": "H11-N1-C2-C3 -74°; N1-C2-C3-C4 65°; C2-C3-C4-O5 7°; C3-C4-C6-C7 -155°; C4-C6-C7-C8 65°", "delta_e_kj_per_mol": 1.1}
{"conformer": "3", "shape": "H11-N1-C2-C3 58°; N1-C2-C3-C4 67°; C2-C3-C4-O5 0°; C3-C4-C6-C7 155°; C4-C6-C7-C8 -65°", "delta_e_kj_per_mol": 4.6}
{"conformer": "4", "shape": "H11-N1-C2-C3 170°; N1-C2-C3-C4 64°; C2-C3-C4-O5 -106°; C3-C4-C6-C7 -160°; C4-C6-C7-C8 65°", "delta_e_kj_per_mol": 6.6}
{"conformer": "5", "shape": "H11-N1-C2-C3 178°; N1-C2-C3-C4 54°; C2-C3-C4-O5 -133°; C3-C4-C6-C7 160°; C4-C6-C7-C8 -68°", "delta_e_kj_per_mol": 7.3}